Bond dissociation enthalpies of CC(C)(C)C1CCC(C2CC2)C1, calculated (isolated molecules, 298.15 K, ±0.5 kcal/mol):

| bond | radicals formed | bond dissociation enthalpy (kcal/mol) |
| --- | --- | --- |
| C-C | tert-butyl radical (C[C](C)C) + [CH]1CCC(C2CC2)C1 | 82.5 |
| C-C | methyl radical ([CH3]) + C[C](C)C1CCC(C2CC2)C1 | 86.8 |
| C-H | CC(C)(C)C1CC[C](C2CC2)C1 + hydrogen atom ([H]) | 93.4 |
| C-H | CC(C)(C)[C]1CCC(C2CC2)C1 + hydrogen atom ([H]) | 94.4 |
| C-C | CC(C)(C)C1C[CH]CC1 + [CH]1CC1 | 95.6 |
| C-H | CC(C)(C)C1[CH]CC(C2CC2)C1 + hydrogen atom ([H]) | 95.9 |
| C-H | CC(C)(C)C1[CH]C(C2CC2)CC1 + hydrogen atom ([H]) | 96.2 |
| C-H | CC(C)(C)C1C[CH]C(C2CC2)C1 + hydrogen atom ([H]) | 96.7 |
| C-H | [CH2]C(C)(C)C1CCC(C2CC2)C1 + hydrogen atom ([H]) | 102.2 |
| C-H | CC(C)(C)C1CCC([C]2CC2)C1 + hydrogen atom ([H]) | 106.6 |
| C-H | CC(C)(C)C1CCC(C2[CH]C2)C1 + hydrogen atom ([H]) | 108.7 |